Reaction energies (computed, isolated molecules, 298.15 K, machine-learned potential, ±0.03 eV):

reaction: heat of reaction (eV)
- N#CN(C#N)C(=O)c1nnc(Oc2nnns2)o1 + water (O) → N#CN(C(N)=O)C(=O)c1nnc(Oc2nnns2)o1: -1.762
- N#CN(C#N)C(=O)c1nnc(Oc2nnns2)o1 + water (O) → N#CNC#N + O=C(O)c1nnc(Oc2nnns2)o1: -0.465
- O=[N+]([O-])N1CCN(F)CC1 + chlorine (ClCl) → O=[N+]([O-])N1CCN(F)CC1Cl + hydrogen chloride (Cl): -1.243
- O=[N+]([O-])N1CCN(F)CC1 + chlorine (ClCl) → O=[N+]([O-])N1CCN(F)C(Cl)C1 + hydrogen chloride (Cl): -1.250
- CC(N)C(=O)NCCN + water (O) → alanine (CC(N)C(=O)O) + NCCN: 0.374
- CC(N)C(=O)NCCN + methane (C) → ethane (CC) + NCCNC(=O)CN: 0.247
- C=CCC(=NO)C(C)C + chlorine (ClCl) → C=CC(Cl)C(=NO)C(C)C + hydrogen chloride (Cl): -1.150
- C=CCC(=NO)C(C)C + water (O) → CC(C)C(CCCO)=NO: -0.446